**Bond dissociation enthalpy by substituent, calculated (gas phase, 298.15 K, ±0.03 eV)**

substituent: molecule, product, bond dissociation enthalpy (eV)
carbamoyl: CCc1cccc(C(N)=O)c1, CCc1cc[c]c(C(N)=O)c1 + [H], 4.815
dimethylamino: CCc1cccc(N(C)C)c1, CCc1cc[c]c(N(C)C)c1 + [H], 4.831
tert-butyl: CCc1cccc(C(C)(C)C)c1, CCc1cc[c]c(C(C)(C)C)c1 + [H], 4.835
acetyl: CCc1cccc(C(C)=O)c1, CCc1cc[c]c(C(C)=O)c1 + [H], 4.860
isopropyl: CCc1cccc(C(C)C)c1, CCc1cc[c]c(C(C)C)c1 + [H], 4.866
cyclopropyl: CCc1cccc(C2CC2)c1, CCc1cc[c]c(C2CC2)c1 + [H], 4.870
vinyl: C=Cc1cccc(CC)c1, C=Cc1[c]ccc(CC)c1 + [H], 4.874
methylthio: CCc1cccc(SC)c1, CCc1cc[c]c(SC)c1 + [H], 4.875
aminomethyl: CCc1cccc(CN)c1, CCc1cc[c]c(CN)c1 + [H], 4.887
ethyl: CCc1cccc(CC)c1, CCc1[c]ccc(CC)c1 + [H], 4.890
methyl: CCc1cccc(C)c1, CCc1cc[c]c(C)c1 + [H], 4.890
methoxy: CCc1cccc(OC)c1, CCc1cc[c]c(OC)c1 + [H], 4.892
phenyl: CCc1cccc(-c2ccccc2)c1, CCc1cc[c]c(-c2ccccc2)c1 + [H], 4.892
benzyl: CCc1cccc(Cc2ccccc2)c1, CCc1cc[c]c(Cc2ccccc2)c1 + [H], 4.894
H: CCc1ccccc1, CCc1cc[c]cc1 + [H], 4.895
hydroxymethyl: CCc1cccc(CO)c1, CCc1cc[c]c(CO)c1 + [H], 4.899
mercapto: CCc1cccc(S)c1, CCc1cc[c]c(S)c1 + [H], 4.904
acetamido: CCc1cccc(NC(C)=O)c1, CCc1cc[c]c(NC(C)=O)c1 + [H], 4.908
amino: CCc1cccc(N)c1, CCc1cc[c]c(N)c1 + [H], 4.919
hydroxy: CCc1cccc(O)c1, CCc1cc[c]c(O)c1 + [H], 4.922
formyl: CCc1cccc(C=O)c1, CCc1cc[c]c(C=O)c1 + [H], 4.924
methoxycarbonyl: CCc1cccc(C(=O)OC)c1, CCc1cc[c]c(C(=O)OC)c1 + [H], 4.940
carboxy: CCc1cccc(C(=O)O)c1, CCc1cc[c]c(C(=O)O)c1 + [H], 4.946
acetoxy: CCc1cccc(OC(C)=O)c1, CCc1cc[c]c(OC(C)=O)c1 + [H], 4.951
ethynyl: C#Cc1cccc(CC)c1, C#Cc1[c]ccc(CC)c1 + [H], 4.952
bromo: CCc1cccc(Br)c1, CCc1cc[c]c(Br)c1 + [H], 4.957
trifluoromethyl: CCc1cccc(C(F)(F)F)c1, CCc1cc[c]c(C(F)(F)F)c1 + [H], 4.961
methylsulfonyl: CCc1cccc(S(C)(=O)=O)c1, CCc1cc[c]c(S(C)(=O)=O)c1 + [H], 4.974
chloro: CCc1cccc(Cl)c1, CCc1cc[c]c(Cl)c1 + [H], 4.975
cyano: CCc1cccc(C#N)c1, CCc1cc[c]c(C#N)c1 + [H], 4.976
fluoro: CCc1cccc(F)c1, CCc1cc[c]c(F)c1 + [H], 5.005
nitro: CCc1cccc([N+](=O)[O-])c1, CCc1cc[c]c([N+](=O)[O-])c1 + [H], 5.021